# Enthalpies of homolysis (calculated, isolated molecules, 298.15 K, ±0.5 kcal/mol)

## C=Cc1cscc1C(C)(C)C

| bond | radicals formed | enthalpy of homolysis (kcal/mol) |
| --- | --- | --- |
| C-H | C=Cc1[c]scc1C(C)(C)C + hydrogen atom, [H] | 117.4 |
| C-H | C=Cc1cs[c]c1C(C)(C)C + hydrogen atom, [H] | 116.5 |
| C-C | vinyl radical, [CH]=C + CC(C)(C)c1[c]csc1 | 114.9 |
| C-H | [CH]=Cc1cscc1C(C)(C)C + hydrogen atom, [H] | 112.1 |
| C-H | C=[C]c1cscc1C(C)(C)C + hydrogen atom, [H] | 101.2 |
| C-H | [CH2]C(C)(C)c1cscc1C=C + hydrogen atom, [H] | 100.8 |
| C-C | C=Cc1[c]csc1 + tert-butyl radical, C[C](C)C | 98.8 |
| C-C | C=Cc1cscc1[C](C)C + methyl radical, [CH3] | 76.9 |

## O=Cc1cc(O)on1

| bond | radicals formed | enthalpy of homolysis (kcal/mol) |
| --- | --- | --- |
| C-H | O=Cc1[c]c(O)on1 + hydrogen atom, [H] | 124.3 |
| C-O | O=Cc1c[c]on1 + hydroxyl radical, [OH] | 119.4 |
| C-C | formyl radical, [CH]=O + Oc1c[c]no1 | 100.1 |
| C-H | O=[C]c1cc(O)on1 + hydrogen atom, [H] | 93.0 |
| O-H | [O]c1cc(C=O)no1 + hydrogen atom, [H] | 79.9 |

## Fc1ccc(N2CCCO2)cc1

| bond | radicals formed | enthalpy of homolysis (kcal/mol) |
| --- | --- | --- |
| C-F | fluorine atom, [F] + [c]1ccc(N2CCCO2)cc1 | 126.6 |
| C-H | Fc1[c]cc(N2CCCO2)cc1 + hydrogen atom, [H] | 115.1 |
| C-H | Fc1c[c]c(N2CCCO2)cc1 + hydrogen atom, [H] | 112.3 |
| C-H | Fc1ccc(N2C[CH]CO2)cc1 + hydrogen atom, [H] | 99.4 |
| C-H | Fc1ccc(N2CC[CH]O2)cc1 + hydrogen atom, [H] | 94.6 |
| C-H | Fc1ccc(N2[CH]CCO2)cc1 + hydrogen atom, [H] | 93.3 |
| C-N | Fc1cc[c]cc1 + C1C[N]OC1 | 79.7 |

## C=Cc1cccc(S(=O)(=O)NCCl)c1

| bond | radicals formed | enthalpy of homolysis (kcal/mol) |
| --- | --- | --- |
| C-C | vinyl radical, [CH]=C + O=S(=O)(NCCl)c1c[c]ccc1 | 116.7 |
| C-H | C=Cc1cc[c]c(S(=O)(=O)NCCl)c1 + hydrogen atom, [H] | 114.7 |
| C-H | C=Cc1[c]c(S(=O)(=O)NCCl)ccc1 + hydrogen atom, [H] | 113.8 |
| C-H | C=Cc1[c]ccc(S(=O)(=O)NCCl)c1 + hydrogen atom, [H] | 113.3 |
| C-H | C=Cc1c[c]cc(S(=O)(=O)NCCl)c1 + hydrogen atom, [H] | 113.3 |
| C-H | [CH]=Cc1cccc(S(=O)(=O)NCCl)c1 + hydrogen atom, [H] | 112.2 |
| N-H | C=Cc1cccc(S(=O)(=O)[N]CCl)c1 + hydrogen atom, [H] | 105.1 |
| C-H | C=[C]c1cccc(S(=O)(=O)NCCl)c1 + hydrogen atom, [H] | 103.6 |
| C-H | C=Cc1cccc(S(=O)(=O)N[CH]Cl)c1 + hydrogen atom, [H] | 95.9 |
| C-N | C=Cc1cccc(S([NH])(=O)=O)c1 + [CH2]Cl | 91.1 |
| C-S | C=Cc1c[c]ccc1 + O=[S](=O)NCCl | 86.0 |
| C-Cl | [CH2]NS(=O)(=O)c1cccc(C=C)c1 + chlorine atom, [Cl] | 80.5 |
| N-S | C=Cc1cccc([S](=O)=O)c1 + [NH]CCl | 74.1 |